Reaction energies (calculated, gas phase, 298.15 K, machine-learned potential, ±3 kJ/mol)

| reaction | reaction enthalpy (kJ/mol) | ΔG (kJ/mol) | log10 K |
| --- | --- | --- | --- |
| NCC1CCC=C1CC(=O)O + Cl ⇌ NCC1CCC(Cl)C1CC(=O)O | -53 | -11 | 1.8 |
| NCC1CCC=C1c1cccs1 + BrBr ⇌ NCC1CCC(Br)C1(Br)c1cccs1 | -93 | -44 | 7.7 |
| Nc1ccc(C2=CCCC2C2CO2)cc1 + BrBr ⇌ Nc1ccc(C2(Br)C(Br)CCC2C2CO2)cc1 | -102 | -51 | 8.9 |
| Nc1ccc(C2C=CCC2)cc1 + ClCl ⇌ Nc1ccc(C2C=CCC2Cl)cc1 + Cl | -130 | -127 | 22.3 |